Reaction thermochemistry (computed, isolated molecules, 298.15 K, from a machine-learned potential, ±0.7 kcal/mol)

reaction: type, reaction enthalpy (kcal/mol), ΔG (kcal/mol)
CN(C)CC(=O)CC(N)=O + CO ⇌ COC(O)(CC(N)=O)CN(C)C: addition of methanol to the carbonyl group, -12.4, 1.0
CN(C)CC(=O)CC(N)=O + C ⇌ CCC(=O)CN(C)C + NC=O: exchange of groups with methane, 8.9, 5.8
CN(C)CC(=O)CC(N)=O + CN ⇌ CN=C(CC(N)=O)CN(C)C + O: imine formation with methylamine, -2.8, -1.2
CN(C)CC(=O)CC(N)=O + NO ⇌ CN(C)CC(CC(N)=O)=NO + O: oxime formation, -12.3, -10.8
CN(C)CC(=O)CC(N)=O + ClCl ⇌ CN(CCl)CC(=O)CC(N)=O + Cl: chlorination of a saturated carbon, -33.5, -32.9
CN(C)CC(=O)CC(N)=O + ClCl ⇌ CN(C)C(Cl)C(=O)CC(N)=O + Cl: chlorination of a saturated carbon, -31.3, -31.2
CN(C)CC(=O)CC(N)=O + O ⇌ CN(C)CC(=O)CC(=O)O + N: hydrolysis of the C(=O)-N bond, 1.8, 1.9
CN(C)CC(=O)CC(N)=O + C ⇌ CCN(C)C + NC(=O)CC=O: exchange of groups with methane, 9.8, 7.2